Computed conformers of C=CO[C@H](/C=C/[Si](C)(C)C)[S@@](C)=O (gas phase, atoms numbered as in the SMILES, hydrogens last, ±0.1 kcal/mol):

| conformer | shape | energy above the lowest (kcal/mol) |
| --- | --- | --- |
| 1 | C1-C2-O3-C4 9°; C2-O3-C4-C5 -86°; O3-C4-C5-C6 -2°; C5-C6-Si7-C8 119°; O3-C4-S11-C12 63° | 0.00 |
| 2 | C1-C2-O3-C4 -7°; C2-O3-C4-C5 -157°; O3-C4-C5-C6 2°; C5-C6-Si7-C8 -1°; O3-C4-S11-C12 66° | 0.22 |
| 3 | C1-C2-O3-C4 -166°; C2-O3-C4-C5 -161°; O3-C4-C5-C6 4°; C5-C6-Si7-C8 123°; O3-C4-S11-C12 64° | 0.67 |
| 4 | C1-C2-O3-C4 9°; C2-O3-C4-C5 -86°; O3-C4-C5-C6 -2°; C5-C6-Si7-C8 -177°; O3-C4-S11-C12 64° | 1.13 |
| 5 | C1-C2-O3-C4 174°; C2-O3-C4-C5 -84°; O3-C4-C5-C6 -3°; C5-C6-Si7-C8 -125°; O3-C4-S11-C12 62° | 1.13 |